Calculated bonds broken and formed (isolated molecules, 298.15 K, bond dissociation enthalpies in kcal/mol, from a machine-learned potential, ±0.6 kcal/mol)

CC(=O)c1c[nH]c2cc(N)ccc12 + OO → CC(=O)O + Nc1ccc2c(O)c[nH]c2c1
Broken: C-C in CC(=O)c1c[nH]c2cc(N)ccc12 108.1, O-O in OO 50.1
Formed: C-O in CC(=O)O 109.3, C-O in Nc1ccc2c(O)c[nH]c2c1 112.7
ΔH = 158.2 - 222.0 = -63.8 kcal/mol

COC(=O)c1c[nH]c2cc(O)ccc12 + ClCl → Cl + COC(=O)c1c(Cl)[nH]c2cc(O)ccc12
Broken: H-C in COC(=O)c1c[nH]c2cc(O)ccc12 120.3, Cl-Cl in ClCl 57.8
Formed: H-Cl in Cl 103.0, C-Cl in COC(=O)c1c(Cl)[nH]c2cc(O)ccc12 100.8
ΔH = 178.1 - 203.8 = -25.7 kcal/mol

N#CCC(CO)CC1CCC1 + O → OCC(CO)CC1CCC1 + C#N
Broken: C-C in N#CCC(CO)CC1CCC1 122.2, O-H in O 118.6
Formed: C-O in OCC(CO)CC1CCC1 95.2, C-H in C#N 126.3
ΔH = 240.8 - 221.5 = 19.3 kcal/mol

c1nnc2c(n1)OCO2 + Cl → ClC1Oc2ncnnc2O1 + [H][H]
Broken: C-H in c1nnc2c(n1)OCO2 95.7, Cl-H in Cl 103.0
Formed: C-Cl in ClC1Oc2ncnnc2O1 80.8, H-H in [H][H] 104.1
ΔH = 198.7 - 184.9 = 13.8 kcal/mol